# Enthalpies of homolysis (calculated, gas phase, 298.15 K, ±2 kJ/mol)

## CCC=NC(=O)CNC(C)=O

bond,radicals formed,enthalpy of homolysis (kJ/mol)
C-C,[CH3] + [CH2]C=NC(=O)CNC(C)=O,331.1
C-C,[CH2]C + [CH]=NC(=O)CNC(C)=O,389.7
C-N,CCC=[N] + CC(=O)NC[C]=O,331.8
C-C,CCC=N[C]=O + [CH2]NC(C)=O,285.0
C-N,[CH2]C(=O)N=CCC + CC([NH])=O,383.0
C-N,CCC=NC(=O)C[NH] + C[C]=O,406.1
C-C,CCC=NC(=O)CN[C]=O + [CH3],372.4
C-H,[CH2]CC=NC(=O)CNC(C)=O + [H],430.5
C-H,C[CH]C=NC(=O)CNC(C)=O + [H],360.8
C-H,CC[C]=NC(=O)CNC(C)=O + [H],410.9
C-H,CCC=NC(=O)[CH]NC(C)=O + [H],341.5
N-H,CCC=NC(=O)C[N]C(C)=O + [H],456.6
C-H,[CH2]C(=O)NCC(=O)N=CCC + [H],412.0

## NC(=O)C1C(=O)OCC1CCl

bond,radicals formed,enthalpy of homolysis (kJ/mol)
C-N,[NH2] + O=[C]C1C(=O)OCC1CCl,443.6
C-C,N[C]=O + O=C1[CH]C(CCl)CO1,362.6
C-C,NC(=O)C1[CH]COC1=O + [CH2]Cl,374.0
C-Cl,[CH2]C1COC(=O)C1C(N)=O + [Cl],358.1
N-H,[NH]C(=O)C1C(=O)OCC1CCl + [H],484.7
C-H,NC(=O)[C]1C(=O)OCC1CCl + [H],381.0
C-H,NC(=O)C1C(=O)O[CH]C1CCl + [H],412.3
C-H,NC(=O)C1[C](CCl)COC1=O + [H],406.9
C-H,NC(=O)C1C(=O)OCC1[CH]Cl + [H],410.8